## Calculated deprotonation enthalpies (gas phase, 298.15 K, ±1.9 kJ/mol)

### NC=NN

ion formed: atom; deprotonation enthalpy (kJ/mol)
[NH-]C=NN: N; 1533
[NH-]N=CN: N; 1583

### N#CC(O)C=CC(=O)O

N#CC(O)C=CC(=O)[O-]: O; 1347
N#C[C-](O)C=CC(=O)O: C; 1353

### N#CC1CCCC1

N#C[C-]1CCCC1: C; 1574

### CCc1ccc(N)o1

CCc1ccc([NH-])o1: N; 1526